Calculated positions (Å), a relaxed molecule. Atoms in the order of the SMILES, hydrogens last

atom,x (Å),y (Å),z (Å)
O1,-2.924,-1.316,-0.171
C2,-1.916,-1.653,0.396
C3,-1.534,-1.148,1.763
N4,-2.404,-0.114,2.299
C5,-1.483,0.896,2.186
O6,-1.548,2.085,2.326
C7,-0.368,-0.094,1.777
C8,0.354,0.169,0.491
C9,-0.206,0.982,-0.495
C10,0.447,1.176,-1.705
C11,1.664,0.545,-1.910
N12,2.359,0.743,-3.189
O13,1.842,1.491,-4.004
O14,3.411,0.144,-3.358
C15,2.252,-0.261,-0.950
C16,1.588,-0.440,0.256
H17,-1.210,-2.369,-0.058
H18,-1.372,-1.999,2.428
H19,-3.409,-0.058,2.252
H20,0.332,-0.278,2.589
H21,-1.150,1.480,-0.317
H22,0.033,1.804,-2.479
H23,3.205,-0.725,-1.150
H24,2.036,-1.058,1.022

SMILES: O=C[C@@H]1NC(=O)[C@@H]1c1ccc([N+](=O)[O-])cc1